# Calculated conformers (gas phase, atoms numbered as in the SMILES, hydrogens last, ±0.4 kJ/mol)

## C#CO[C@@]1(F)C[C@]1(O)CNCC

conformer  shape                                                                                                                                ΔE (kJ/mol)
1          C2-O3-C4-F5 76°; C6-C7-O8-H16 169°; C6-C7-C9-N10 -158°; C7-C9-N10-C11 -171°; C9-N10-C11-C12 -178°; hydrogen bond O8-H···N10 2.29 Å   0.0
2          C2-O3-C4-F5 75°; C6-C7-O8-H16 171°; C6-C7-C9-N10 -160°; C7-C9-N10-C11 -167°; C9-N10-C11-C12 -62°; hydrogen bond O8-H···N10 2.25 Å    3.0
3          C2-O3-C4-F5 -82°; C6-C7-O8-H16 172°; C6-C7-C9-N10 -158°; C7-C9-N10-C11 -169°; C9-N10-C11-C12 -177°; hydrogen bond O8-H···N10 2.29 Å  4.2
4          C2-O3-C4-F5 -80°; C6-C7-O8-H16 180°; C6-C7-C9-N10 -167°; C7-C9-N10-C11 80°; C9-N10-C11-C12 65°; hydrogen bond O8-H···N10 2.16 Å      5.6
5          C2-O3-C4-F5 -82°; C6-C7-O8-H16 172°; C6-C7-C9-N10 -160°; C7-C9-N10-C11 -163°; C9-N10-C11-C12 -61°; hydrogen bond O8-H···N10 2.26 Å   6.9

## C=C[C@@H](O/C=C/C(F)(F)F)[C@H]1CO1

conformer  shape                                                                                       ΔE (kJ/mol)
1          C1-C2-C3-O4 -2°; C2-C3-O4-C5 -160°; C3-O4-C5-C6 -7°; C5-C6-C7-F8 121°; C2-C3-C11-C12 76°    0.0
2          C1-C2-C3-O4 -3°; C2-C3-O4-C5 -168°; C3-O4-C5-C6 -179°; C5-C6-C7-F8 121°; C2-C3-C11-C12 89°  1.3
3          C1-C2-C3-O4 151°; C2-C3-O4-C5 -73°; C3-O4-C5-C6 1°; C5-C6-C7-F8 -124°; C2-C3-C11-C12 -11°   2.2
4          C1-C2-C3-O4 122°; C2-C3-O4-C5 -71°; C3-O4-C5-C6 179°; C5-C6-C7-F8 0°; C2-C3-C11-C12 90°     3.8
5          C1-C2-C3-O4 122°; C2-C3-O4-C5 -157°; C3-O4-C5-C6 -6°; C5-C6-C7-F8 1°; C2-C3-C11-C12 -125°   4.2

## C=C[C@@H](O/C=C\C(F)(F)F)[C@@H]1CO1

conformer  shape                                                                                          ΔE (kJ/mol)
1          C1-C2-C3-O4 132°; C2-C3-O4-C5 -161°; C3-O4-C5-C6 -169°; C5-C6-C7-F8 57°; C2-C3-C11-C12 -98°    0.0
2          C1-C2-C3-O4 -1°; C2-C3-O4-C5 -158°; C3-O4-C5-C6 -174°; C5-C6-C7-F8 -123°; C2-C3-C11-C12 -100°  2.3
3          C1-C2-C3-O4 115°; C2-C3-O4-C5 69°; C3-O4-C5-C6 -177°; C5-C6-C7-F8 115°; C2-C3-C11-C12 34°      9.0

## C=C[C@@H](O/C=C\C(F)(F)F)[C@H]1CO1

conformer  shape                                                                                          ΔE (kJ/mol)
1          C1-C2-C3-O4 -5°; C2-C3-O4-C5 -170°; C3-O4-C5-C6 -177°; C5-C6-C7-F8 12°; C2-C3-C11-C12 88°      0.0
2          C1-C2-C3-O4 128°; C2-C3-O4-C5 -171°; C3-O4-C5-C6 -171°; C5-C6-C7-F8 177°; C2-C3-C11-C12 90°    1.2
3          C1-C2-C3-O4 -139°; C2-C3-O4-C5 -165°; C3-O4-C5-C6 -178°; C5-C6-C7-F8 -118°; C2-C3-C11-C12 92°  4.3
4          C1-C2-C3-O4 123°; C2-C3-O4-C5 -65°; C3-O4-C5-C6 -175°; C5-C6-C7-F8 -5°; C2-C3-C11-C12 -132°    5.0

## O=C(COCCn1nncc1/C=N/O)c1ccsc1

conformer  shape                                                                                     ΔE (kJ/mol)
1          O1-C2-C3-O4 11°; C2-C3-O4-C5 88°; C3-O4-C5-C6 -90°; O4-C5-C6-N7 169°; C5-C6-N7-N8 95°     0.0
2          O1-C2-C3-O4 137°; C2-C3-O4-C5 -68°; C3-O4-C5-C6 173°; O4-C5-C6-N7 -68°; C5-C6-N7-N8 103°  2.1
3          O1-C2-C3-O4 -1°; C2-C3-O4-C5 75°; C3-O4-C5-C6 176°; O4-C5-C6-N7 -66°; C5-C6-N7-N8 -90°    4.8
4          O1-C2-C3-O4 4°; C2-C3-O4-C5 -76°; C3-O4-C5-C6 -179°; O4-C5-C6-N7 66°; C5-C6-N7-N8 91°     6.2

## O=C(COCCn1nncc1/C=N\O)c1ccsc1

conformer  shape                                                                                       ΔE (kJ/mol)
1          O1-C2-C3-O4 128°; C2-C3-O4-C5 -67°; C3-O4-C5-C6 176°; O4-C5-C6-N7 -69°; C5-C6-N7-N8 -91°    0.0
2          O1-C2-C3-O4 6°; C2-C3-O4-C5 -71°; C3-O4-C5-C6 -115°; O4-C5-C6-N7 65°; C5-C6-N7-N8 89°       10.7
3          O1-C2-C3-O4 132°; C2-C3-O4-C5 -67°; C3-O4-C5-C6 -177°; O4-C5-C6-N7 66°; C5-C6-N7-N8 91°     11.2
4          O1-C2-C3-O4 -133°; C2-C3-O4-C5 -174°; C3-O4-C5-C6 170°; O4-C5-C6-N7 -62°; C5-C6-N7-N8 -55°  13.1